Calculated effects of one substituent (isolated molecules, 298.15 K, from a machine-learned potential, ±0.02 eV):

Bond dissociation enthalpy

substituent: molecule | product | bond dissociation enthalpy (eV)
- tert-butyl: CC(C)(C)c1cccnc1C(=O)O | CC(C)(C)c1[c]ccnc1C(=O)O + [H] | 4.765
- H: O=C(O)c1ccccn1 (2-carboxypyridine) | O=C(O)c1c[c]ccn1 + [H] | 4.890
- hydroxymethyl: O=C(O)c1ncccc1CO | O=C(O)c1ncc[c]c1CO + [H] | 4.899
- 4-methylphenyl: Cc1ccc(-c2cccnc2C(=O)O)cc1 | Cc1ccc(-c2[c]ccnc2C(=O)O)cc1 + [H] | 4.904
- isopropenyl: C=C(C)c1cccnc1C(=O)O | C=C(C)c1[c]ccnc1C(=O)O + [H] | 4.911
- 2-hydroxyethyl: O=C(O)c1ncccc1CCO | O=C(O)c1ncc[c]c1CCO + [H] | 4.912
- methylthio: CSc1cccnc1C(=O)O | CSc1[c]ccnc1C(=O)O + [H] | 4.916
- mercapto: O=C(O)c1ncccc1S | O=C(O)c1ncc[c]c1S + [H] | 4.918
- methoxycarbonyl: COC(=O)c1cccnc1C(=O)O | COC(=O)c1[c]ccnc1C(=O)O + [H] | 4.934
- trifluoromethyl: O=C(O)c1ncccc1C(F)(F)F | O=C(O)c1ncc[c]c1C(F)(F)F + [H] | 4.944
- methoxymethyl: COCc1cccnc1C(=O)O | COCc1[c]ccnc1C(=O)O + [H] | 4.952
- ethynyl: C#Cc1cccnc1C(=O)O | C#Cc1[c]ccnc1C(=O)O + [H] | 4.952
- chloro: O=C(O)c1ncccc1Cl | O=C(O)c1ncc[c]c1Cl + [H] | 4.967
- cyano: N#Cc1cccnc1C(=O)O | N#Cc1[c]ccnc1C(=O)O + [H] | 4.979
- acetoxy: CC(=O)Oc1cccnc1C(=O)O | CC(=O)Oc1[c]ccnc1C(=O)O + [H] | 4.987
- hydroxy: O=C(O)c1ncccc1O | O=C(O)c1ncc[c]c1O + [H] | 4.988
- fluoro: O=C(O)c1ncccc1F | O=C(O)c1ncc[c]c1F + [H] | 5.006

substituent: molecule | product | bond dissociation enthalpy (eV)
- methylthio: CSC(NC(=O)c1ccccc1)c1ccccc1 | CSC([N]C(=O)c1ccccc1)c1ccccc1 + [H] | 4.489
- mercapto: O=C(NC(S)c1ccccc1)c1ccccc1 | O=C([N]C(S)c1ccccc1)c1ccccc1 + [H] | 4.542
- bromo: O=C(NC(Br)c1ccccc1)c1ccccc1 | O=C([N]C(Br)c1ccccc1)c1ccccc1 + [H] | 4.561
- vinyl: C=CC(NC(=O)c1ccccc1)c1ccccc1 | C=CC([N]C(=O)c1ccccc1)c1ccccc1 + [H] | 4.569
- hydroxymethyl: O=C(NC(CO)c1ccccc1)c1ccccc1 | O=C([N]C(CO)c1ccccc1)c1ccccc1 + [H] | 4.569
- methyl: CC(NC(=O)c1ccccc1)c1ccccc1 | CC([N]C(=O)c1ccccc1)c1ccccc1 + [H] | 4.574
- ethyl: CCC(NC(=O)c1ccccc1)c1ccccc1 | CCC([N]C(=O)c1ccccc1)c1ccccc1 + [H] | 4.581
- amino: NC(NC(=O)c1ccccc1)c1ccccc1 | NC([N]C(=O)c1ccccc1)c1ccccc1 + [H] | 4.598
- aminomethyl: NCC(NC(=O)c1ccccc1)c1ccccc1 | NCC([N]C(=O)c1ccccc1)c1ccccc1 + [H] | 4.603
- H: O=C(NCc1ccccc1)c1ccccc1 | O=C([N]Cc1ccccc1)c1ccccc1 + [H] | 4.604
- ethynyl: C#CC(NC(=O)c1ccccc1)c1ccccc1 | C#CC([N]C(=O)c1ccccc1)c1ccccc1 + [H] | 4.622
- cyano: N#CC(NC(=O)c1ccccc1)c1ccccc1 | N#CC([N]C(=O)c1ccccc1)c1ccccc1 + [H] | 4.633
- fluoro: O=C(NC(F)c1ccccc1)c1ccccc1 | O=C([N]C(F)c1ccccc1)c1ccccc1 + [H] | 4.650
- chloro: O=C(NC(Cl)c1ccccc1)c1ccccc1 | O=C([N]C(Cl)c1ccccc1)c1ccccc1 + [H] | 4.677
- methoxy: COC(NC(=O)c1ccccc1)c1ccccc1 | COC([N]C(=O)c1ccccc1)c1ccccc1 + [H] | 4.684
- hydroxy: O=C(NC(O)c1ccccc1)c1ccccc1 | O=C([N]C(O)c1ccccc1)c1ccccc1 + [H] | 4.713
- formyl: O=CC(NC(=O)c1ccccc1)c1ccccc1 | O=CC([N]C(=O)c1ccccc1)c1ccccc1 + [H] | 4.766

Loss of carbon dioxide

substituent: molecule | product | reaction enthalpy (eV)
- trifluoromethyl: NC(C(=O)O)C(F)(F)F | NCC(F)(F)F + O=C=O | -0.478
- trifluoromethoxy: NC(OC(F)(F)F)C(=O)O | NCOC(F)(F)F + O=C=O | -0.468
- cyano: N#CC(N)C(=O)O | N#CCN + O=C=O | -0.461
- nitro: NC(C(=O)O)[N+](=O)[O-] | NC[N+](=O)[O-] + O=C=O | -0.412
- fluoro: NC(F)C(=O)O | NCF + O=C=O | -0.405
- phenoxy: NC(Oc1ccccc1)C(=O)O | NCOc1ccccc1 + O=C=O | -0.386
- methylsulfonyl: CS(=O)(=O)C(N)C(=O)O | CS(=O)(=O)CN + O=C=O | -0.372
- bromo: NC(Br)C(=O)O | NCBr + O=C=O | -0.362
- acetoxy: CC(=O)OC(N)C(=O)O | CC(=O)OCN + O=C=O | -0.352
- methoxy: COC(N)C(=O)O | COCN + O=C=O | -0.347
- propynyl: CC#CC(N)C(=O)O | CC#CCN + O=C=O | -0.345
- methoxycarbonyl: COC(=O)C(N)C(=O)O | COC(=O)CN + O=C=O | -0.339
- 2-furyl: NC(C(=O)O)c1ccco1 | NCc1ccco1 + O=C=O | -0.305
- 4-pyridyl: NC(C(=O)O)c1ccncc1 | NCc1ccncc1 + O=C=O | -0.293
- 2-thienyl: NC(C(=O)O)c1cccs1 | NCc1cccs1 + O=C=O | -0.292
- 4-cyanophenyl: N#Cc1ccc(C(N)C(=O)O)cc1 | N#Cc1ccc(CN)cc1 + O=C=O | -0.291
- dimethylamino: CN(C)C(N)C(=O)O | CN(C)CN + O=C=O | -0.290
- 4-(trifluoromethyl)phenyl: NC(C(=O)O)c1ccc(C(F)(F)F)cc1 | NCc1ccc(C(F)(F)F)cc1 + O=C=O | -0.286
- cyanomethyl: N#CCC(N)C(=O)O | N#CCCN + O=C=O | -0.274
- 4-chlorophenyl: NC(C(=O)O)c1ccc(Cl)cc1 | NCc1ccc(Cl)cc1 + O=C=O | -0.271
- 4-fluorophenyl: NC(C(=O)O)c1ccc(F)cc1 | NCc1ccc(F)cc1 + O=C=O | -0.266
- methylthio: CSC(N)C(=O)O | CSCN + O=C=O | -0.261
- isopropenyl: C=C(C)C(N)C(=O)O | C=C(C)CN + O=C=O | -0.257
- 4-methylphenyl: Cc1ccc(C(N)C(=O)O)cc1 | Cc1ccc(CN)cc1 + O=C=O | -0.254
- tert-butyl: CC(C)(C)C(N)C(=O)O | CC(C)(C)CN + O=C=O | -0.252
- vinyl: C=CC(N)C(=O)O | C=CCN + O=C=O | -0.248
- 4-aminophenyl: Nc1ccc(C(N)C(=O)O)cc1 | NCc1ccc(N)cc1 + O=C=O | -0.236
- formyl: NC(C=O)C(=O)O | NCC=O + O=C=O | -0.219
- cyclopropyl: NC(C(=O)O)C1CC1 | NCC1CC1 + O=C=O | -0.212
- 2-hydroxyethyl: NC(CCO)C(=O)O | NCCCO + O=C=O | -0.201
- isopropyl: CC(C)C(N)C(=O)O | CC(C)CN + O=C=O | -0.199
- hydroxymethyl: NC(CO)C(=O)O | NCCO + O=C=O | -0.197
- hydroxy: NC(O)C(=O)O | NCO + O=C=O | -0.196
- acetyl: CC(=O)C(N)C(=O)O | CC(=O)CN + O=C=O | -0.194
- methoxymethyl: COCC(N)C(=O)O | COCCN + O=C=O | -0.194
- cyclobutyl: NC(C(=O)O)C1CCC1 | NCC1CCC1 + O=C=O | -0.185
- 2-oxopropyl: CC(=O)CC(N)C(=O)O | CC(=O)CCN + O=C=O | -0.180
- allyl: C=CCC(N)C(=O)O | C=CCCN + O=C=O | -0.169
- aminomethyl: NCC(N)C(=O)O | NCCN + O=C=O | -0.101
- dihydroxyboryl: NC(B(O)O)C(=O)O | NCB(O)O + O=C=O | -0.033